## Electron affinities of radicals, calculated (gas phase, 298.15 K, ±0.6 kcal/mol)

radical                         anion                            electron affinity (kcal/mol)
CP(C)C1CC[N]S1                  CP(C)C1CC[N-]S1                  22.5
CP(C)C1CC[N]C1CN1CCc2[nH]ncc21  CP(C)C1CC[N-]C1CN1CCc2[nH]ncc21  27.3
CP(C)C1CC[N]CO1                 CP(C)C1CC[N-]CO1                 33.7
CP(C)C1CC[N]C2(CCO)CCCC12       CP(C)C1CC[N-]C2(CCO)CCCC12       36.3
CP(C)C1CCNC1CN1CCC2=C1C=N[N]2   CP(C)C1CCNC1CN1CCc2[n-]ncc21     48.2
CP(C)C1CCC2=C1[N]C=C2           CP(C)C1CCc2cc[n-]c21             50.2
CP(C)C1CCNC2(CC[O])CCCC12       CP(C)C1CCNC2(CC[O-])CCCC12       54.4